**Calculated bonds broken and formed (isolated molecules, 298.15 K, bond dissociation enthalpies in kcal/mol, from a machine-learned potential, ±0.5 kcal/mol)**

C=Cc1coc(C(C)C)n1 + hydrogen sulfide, S → C=CS + CC(C)c1ncco1; broken C-C in C=Cc1coc(C(C)C)n1 124.0, S-H in hydrogen sulfide, S 90.9; formed C-S in C=CS 86.2, C-H in CC(C)c1ncco1 118.6; ΔH 214.9 - 204.8 = 10.1 kcal/mol